## Calculated reaction enthalpies from bond strengths (gas phase, 298.15 K, bond dissociation enthalpies in kJ/mol, machine-learned potential, ±3 kJ/mol)

CC(=O)COC(=O)c1cccc(OC(C)=O)c1 + methane (C) → CCOC(=O)c1cccc(OC(C)=O)c1 + acetaldehyde (CC=O)
Broken: C-C in CC(=O)COC(=O)c1cccc(OC(C)=O)c1 340.5, C-H in methane (C) 438.0
Formed: C-C in CCOC(=O)c1cccc(OC(C)=O)c1 377.6, C-H in acetaldehyde (CC=O) 372.9
ΔH = 778.5 - 750.5 = 28.0 kJ/mol